Calculated positions (bohr), relaxed positions (bohr), forces (hartree/bohr, ±0.00018) and work on the way back, half of force times distance (hartree), distorted molecules. Atoms in the order of the SMILES, hydrogens last

O=C(/C=C/[C@@H](O)OC(F)(F)F)[N+](=O)[O-]

18
positions, relaxed positions, forces, work
O -1.581 -5.861 1.208 -1.588 -5.932 1.182 0.0473 0.0094 -0.0180 -0.0003
C 0.411 -5.053 0.294 0.304 -5.098 0.322 -0.0831 -0.0823 0.0271 0.0067
C 1.003 -2.590 -0.106 1.082 -2.451 0.026 0.0115 0.1416 0.0084 0.0108
C -0.642 -0.582 0.646 -0.565 -0.657 0.673 0.0807 -0.0694 -0.0247 0.0054
C 0.016 2.120 0.568 0.011 2.099 0.483 0.0355 0.0203 0.0487 -0.0024
O 2.300 2.579 -0.664 2.295 2.454 -0.716 0.0073 0.0160 0.0171 -0.0015
O -1.894 3.123 -0.741 -2.047 3.176 -0.945 -0.1042 0.0387 -0.0691 0.0160
C -2.775 5.529 -0.348 -2.611 5.575 -0.359 0.0858 0.0079 -0.0143 0.0073
F -3.435 5.892 1.945 -3.562 5.798 1.970 -0.0525 -0.0037 0.0360 0.0040
F -0.568 7.008 -0.325 -0.566 7.084 -0.435 -0.0119 0.0079 -0.0280 0.0018
F -4.403 6.409 -2.068 -4.284 6.427 -1.983 0.0231 -0.0256 0.0275 0.0023
N 2.328 -7.026 -0.700 2.294 -7.038 -0.660 -0.0207 0.0341 0.0099 0.0003
O 4.196 -6.127 -1.577 4.226 -6.172 -1.586 0.0448 0.0180 -0.0187 0.0004
O 1.790 -9.180 -0.620 1.753 -9.249 -0.424 -0.0183 -0.0498 0.0075 0.0028
H 2.899 -2.016 -0.764 2.932 -2.032 -0.710 -0.0157 -0.0079 0.0032 -0.0001
H -2.426 -1.072 1.247 -2.418 -1.143 1.389 -0.0380 -0.0063 0.0155 0.0012
H -0.134 3.083 2.532 -0.017 2.956 2.363 0.0149 -0.0238 -0.0214 0.0042
H 2.769 4.355 -0.317 2.765 4.202 -0.587 -0.0066 -0.0249 -0.0065 0.0028

Sum of the work: 0.0618 hartree. Energy above the relaxed shape: 0.0611 hartree

C=C/C=C\[C@@H](CC)OC=C

24
positions, relaxed positions, forces, work
C 3.679 5.309 -0.008 3.679 5.309 -0.008 -0.0003 -0.0001 -0.0001 0.0000
C 2.341 3.161 -0.001 2.341 3.161 -0.001 0.0002 -0.0001 0.0000 0.0000
C -0.403 3.115 0.149 -0.403 3.115 0.149 0.0002 0.0005 0.0000 0.0000
C -1.865 1.047 0.131 -1.865 1.047 0.131 0.0004 -0.0006 -0.0001 0.0000
C -0.995 -1.648 0.040 -0.995 -1.648 0.040 0.0001 0.0008 -0.0078 0.0000
C -1.271 -2.950 2.589 -1.271 -2.950 2.589 -0.0004 -0.0011 -0.0003 0.0000
C 0.505 -1.877 4.579 0.505 -1.877 4.579 -0.0004 0.0001 0.0000 0.0000
O -2.540 -3.057 -1.670 -2.540 -3.057 -1.670 -0.0115 -0.0112 -0.0167 0.0000
C -2.244 -2.794 -4.262 -2.146 -2.696 -4.175 0.0913 0.0887 0.0598 0.0114
C -0.508 -1.145 -5.300 -0.508 -1.145 -5.300 -0.0339 -0.0328 0.0010 0.0000
H 2.751 7.127 0.119 2.751 7.127 0.119 0.0000 -0.0001 0.0000 0.0000
H 5.714 5.296 -0.141 5.714 5.296 -0.141 0.0003 0.0000 0.0001 0.0000
H 3.337 1.376 -0.116 3.337 1.376 -0.116 -0.0002 0.0004 0.0000 0.0000
H -1.316 4.946 0.268 -1.316 4.946 0.268 0.0000 0.0000 0.0000 0.0000
H -3.899 1.265 0.240 -3.899 1.265 0.240 -0.0002 0.0000 0.0000 0.0000
H 0.969 -1.785 -0.590 0.969 -1.785 -0.590 0.0003 0.0001 0.0002 0.0000
H -0.901 -4.957 2.302 -0.901 -4.957 2.302 -0.0001 0.0004 0.0000 0.0000
H -3.234 -2.775 3.198 -3.234 -2.775 3.198 0.0001 -0.0001 0.0001 0.0000
H 2.472 -2.064 3.997 2.472 -2.064 3.997 0.0002 -0.0001 -0.0002 0.0000
H 0.279 -2.877 6.361 0.279 -2.877 6.361 0.0001 0.0000 -0.0001 0.0000
H 0.133 0.119 4.914 0.133 0.119 4.914 0.0002 0.0002 0.0000 0.0000
H -3.384 -3.908 -5.256 -3.384 -3.908 -5.256 -0.0457 -0.0446 -0.0370 0.0000
H -0.442 -1.144 -7.337 -0.442 -1.144 -7.337 0.0023 0.0021 -0.0017 0.0000
H 0.724 0.130 -4.298 0.724 0.130 -4.298 -0.0029 -0.0026 0.0028 0.0000

Sum of the work: 0.0114 hartree. Energy above the relaxed shape: 0.0110 hartree

C=CO[C@@H](C#CC)/C=C\[S@@](C)=O

24
positions, relaxed positions, forces, work
C -3.699 0.558 5.097 -3.699 0.558 5.097 0.0003 0.0003 0.0002 0.0000
C -1.953 2.364 5.277 -1.953 2.364 5.277 -0.0010 -0.0009 -0.0002 0.0000
O 0.074 2.758 3.748 0.074 2.758 3.748 0.0009 -0.0002 -0.0002 0.0000
C 0.470 0.956 1.796 0.470 0.956 1.796 -0.0005 0.0004 0.0009 0.0000
C -1.349 1.247 -0.280 -1.349 1.247 -0.280 0.0002 -0.0003 -0.0006 0.0000
C -2.789 1.469 -2.034 -2.789 1.469 -2.034 0.0003 0.0001 0.0002 0.0000
C -4.563 1.763 -4.124 -4.563 1.763 -4.124 -0.0006 -0.0001 0.0000 0.0000
C 3.122 1.385 0.876 3.122 1.385 0.876 -0.0022 -0.0028 0.0001 0.0000
C 4.622 -0.417 -0.038 4.622 -0.417 -0.038 0.0074 -0.0028 0.0022 0.0000
S 3.741 -3.651 -0.193 3.741 -3.651 -0.193 0.0806 -0.0505 0.0128 0.0000
C 3.013 -3.633 -3.512 3.013 -3.633 -3.512 0.0041 -0.0053 -0.0011 0.0000
O 6.558 -5.432 0.180 6.090 -5.135 0.118 -0.0903 0.0619 -0.0163 0.0308
H -3.746 -0.831 3.607 -3.746 -0.831 3.607 0.0001 0.0000 0.0000 0.0000
H -5.166 0.503 6.509 -5.166 0.503 6.509 0.0000 0.0000 -0.0001 0.0000
H -1.987 3.764 6.759 -1.987 3.764 6.759 0.0002 0.0003 0.0002 0.0000
H 0.300 -0.948 2.585 0.300 -0.948 2.585 -0.0001 -0.0001 0.0002 0.0000
H -4.459 3.665 -4.899 -4.459 3.665 -4.899 0.0001 -0.0001 0.0000 0.0000
H -4.138 0.429 -5.630 -4.138 0.429 -5.630 -0.0001 0.0001 0.0001 0.0000
H -6.491 1.427 -3.489 -6.491 1.427 -3.489 0.0005 0.0000 -0.0001 0.0000
H 3.754 3.330 0.933 3.754 3.330 0.933 0.0007 -0.0001 -0.0008 0.0000
H 6.526 -0.055 -0.701 6.526 -0.055 -0.701 -0.0010 -0.0004 0.0001 0.0000
H 1.426 -2.360 -3.834 1.426 -2.360 -3.834 0.0005 0.0002 0.0022 0.0000
H 4.682 -3.031 -4.551 4.682 -3.031 -4.551 -0.0005 -0.0004 0.0004 0.0000
H 2.512 -5.561 -4.018 2.512 -5.561 -4.018 0.0005 0.0004 -0.0001 0.0000

Sum of the work: 0.0308 hartree. Energy above the relaxed shape: 0.0430 hartree

COC(=O)/C=C/c1cccc(CC#N)c1

26
positions, relaxed positions, forces, work
C -2.456 -9.637 1.224 -2.456 -9.637 1.224 0.0001 0.0004 0.0003 0.0000
O -1.162 -7.283 0.904 -1.162 -7.283 0.904 0.0001 -0.0001 -0.0001 0.0000
C -2.693 -5.281 0.595 -2.693 -5.281 0.595 -0.0005 0.0000 0.0002 0.0000
O -4.969 -5.428 0.581 -4.969 -5.428 0.581 0.0001 0.0001 -0.0002 0.0000
C -1.207 -2.940 0.287 -1.207 -2.940 0.287 0.0007 -0.0003 0.0002 0.0000
C -2.401 -0.751 -0.137 -2.401 -0.751 -0.137 -0.0014 0.0008 -0.0004 0.0000
C -1.220 1.723 -0.481 -1.220 1.723 -0.481 0.0017 0.0088 -0.0019 0.0000
C -2.709 3.740 -1.299 -2.709 3.740 -1.299 -0.0059 0.0449 -0.0127 0.0000
C -1.792 6.301 -1.753 -1.652 6.116 -1.676 0.1261 -0.1655 0.0696 0.0268
C 0.897 6.504 -1.219 0.897 6.504 -1.219 -0.0426 0.0175 -0.0139 0.0000
C 2.413 4.509 -0.381 2.413 4.509 -0.381 -0.0093 0.0002 -0.0021 0.0000
C 5.180 5.039 0.122 5.180 5.039 0.122 -0.0005 0.0017 -0.0006 0.0000
C 6.626 2.793 0.814 6.626 2.793 0.814 -0.0004 -0.0001 -0.0001 0.0000
N 7.730 0.990 1.361 7.730 0.990 1.361 0.0003 -0.0002 0.0001 0.0000
C 1.353 2.142 -0.018 1.353 2.142 -0.018 0.0007 0.0002 0.0000 0.0000
H -3.575 -9.602 2.946 -3.575 -9.602 2.946 -0.0001 0.0000 -0.0001 0.0000
H -0.988 -11.059 1.344 -0.988 -11.059 1.344 0.0002 -0.0001 0.0001 0.0000
H -3.693 -9.995 -0.374 -3.693 -9.995 -0.374 -0.0001 -0.0001 -0.0002 0.0000
H 0.824 -3.111 0.403 0.824 -3.111 0.403 0.0000 0.0001 0.0000 0.0000
H -4.446 -0.818 -0.260 -4.446 -0.818 -0.260 0.0000 0.0001 0.0000 0.0000
H -4.699 3.433 -1.651 -4.699 3.433 -1.651 -0.0016 -0.0045 0.0008 0.0000
H -2.821 7.661 -2.322 -2.821 7.661 -2.322 -0.0726 0.0963 -0.0402 0.0000
H 1.723 8.352 -1.504 1.723 8.352 -1.504 0.0046 0.0004 0.0009 0.0000
H 6.049 5.873 -1.551 6.049 5.873 -1.551 0.0001 -0.0002 0.0003 0.0000
H 5.369 6.415 1.646 5.369 6.415 1.646 0.0001 -0.0001 -0.0001 0.0000
H 2.530 0.609 0.645 2.530 0.609 0.645 0.0001 -0.0003 0.0001 0.0000

Sum of the work: 0.0268 hartree. Energy above the relaxed shape: 0.0250 hartree

C=C[C@@H](S/C=C\C(=O)O)C1CCC1

27
positions, relaxed positions, forces, work
C -1.899 -4.459 -2.666 -1.899 -4.459 -2.666 0.0006 0.0005 0.0007 0.0000
C -0.648 -3.455 -0.722 -0.648 -3.455 -0.722 -0.0003 0.0002 -0.0008 0.0000
C 0.327 -0.812 -0.680 0.327 -0.812 -0.680 0.0000 -0.0004 -0.0003 0.0000
S -1.072 1.016 1.907 -1.072 1.016 1.907 0.0002 0.0000 0.0000 0.0000
C -4.190 0.950 0.945 -4.190 0.950 0.945 -0.0002 -0.0004 -0.0006 0.0000
C -6.156 2.071 2.102 -6.156 2.071 2.102 0.0000 0.0004 0.0004 0.0000
C -5.828 3.521 4.423 -5.828 3.521 4.423 -0.0007 -0.0003 -0.0002 0.0000
O -3.842 3.832 5.513 -3.842 3.832 5.513 0.0005 0.0002 0.0002 0.0000
O -8.025 4.512 5.274 -8.025 4.512 5.274 0.0002 -0.0002 -0.0003 0.0000
C 3.166 -0.722 -0.291 3.166 -0.722 -0.291 -0.0008 0.0003 -0.0004 0.0000
C 4.553 1.830 -0.594 4.553 1.830 -0.594 -0.0004 -0.0008 0.0014 0.0000
C 6.732 0.379 -1.883 6.732 0.379 -1.883 -0.0521 -0.0516 0.0939 0.0000
C 4.860 -1.797 -2.413 4.860 -1.797 -2.413 -0.0002 -0.0002 0.0015 0.0000
H -2.283 -3.368 -4.353 -2.283 -3.368 -4.353 -0.0001 0.0001 -0.0002 0.0000
H -2.553 -6.391 -2.626 -2.553 -6.391 -2.626 -0.0002 -0.0004 0.0000 0.0000
H -0.280 -4.573 0.956 -0.280 -4.573 0.956 0.0000 -0.0002 0.0003 0.0000
H -0.137 0.142 -2.452 -0.137 0.142 -2.452 0.0000 -0.0001 0.0001 0.0000
H -4.536 -0.135 -0.758 -4.536 -0.135 -0.758 0.0001 0.0002 0.0004 0.0000
H -8.032 1.906 1.323 -8.032 1.906 1.323 -0.0001 -0.0001 0.0000 0.0000
H -7.604 5.416 6.800 -7.604 5.416 6.800 0.0000 0.0001 0.0002 0.0000
H 3.652 -1.592 1.517 3.652 -1.592 1.517 0.0000 -0.0001 0.0002 0.0000
H 3.553 3.032 -1.938 3.553 3.032 -1.938 0.0002 0.0000 -0.0002 0.0000
H 4.960 2.917 1.101 4.960 2.917 1.101 -0.0002 -0.0003 -0.0002 0.0000
H 7.550 1.158 -3.296 7.655 1.265 -3.492 0.0547 0.0537 -0.0979 0.0153
H 8.162 -0.187 -0.517 8.162 -0.187 -0.517 -0.0011 -0.0010 0.0019 0.0000
H 5.525 -3.732 -2.227 5.525 -3.732 -2.227 -0.0002 -0.0001 0.0000 0.0000
H 3.947 -1.572 -4.248 3.947 -1.572 -4.248 0.0001 0.0001 -0.0002 0.0000

Sum of the work: 0.0153 hartree. Energy above the relaxed shape: 0.0134 hartree